# Computed reaction thermochemistry (gas phase, 298.15 K, ±0.6 kcal/mol)

reaction: heat of reaction (kcal/mol)
C#CC1(CC)CCCN1 + methane (C) = C#CC1(C)CCCN1 + ethane (CC): 2.8
C#CC1(Cl)CNOC1 + hydrogen ([H][H]) = C=CC1(Cl)CNOC1: -42.8
C#CC1(F)CC1CO + hydrogen ([H][H]) = C#CC(C)(F)CCO: -40.2
C#CC1(NC)CCC1 + methane (C) = acetylene (C#C) + CNC1(C)CCC1: 6.2
C#CC1(O)CCCC1 + chlorine (ClCl) = C#CC1(O)CCCC1Cl + hydrogen chloride (Cl): -31.4
C#CC1(O)CCCCC1 + chlorine (ClCl) = C#CC1(O)CCCCC1Cl + hydrogen chloride (Cl): -31.7
C#CC12CCC1NCN2 + chlorine (ClCl) = C#CC12NCNC1CC2Cl + hydrogen chloride (Cl): -29.6
C#CC1CC(OC)CS1 + hydrogen peroxide (OO) = C#CC1CC(OC)CS1=O + water (O): -50.5
C#CC1CC1(N)OCC + chlorine (ClCl) = C#CC1C(Cl)C1(N)OCC + hydrogen chloride (Cl): -26.9
C#CC1CCC1NN + hydrogen ([H][H]) = C#CCCCCNN: -28.3